Heats of reaction (computed, gas phase, 298.15 K, ±2 to 4 kJ/mol)

reaction	type	ΔH (kJ/mol)
O=C1OC(O)CC1C(F)(F)F + chlorine, ClCl = O=C1OC(O)C(Cl)C1C(F)(F)F + hydrogen chloride, Cl	chlorination of a saturated carbon	-101
O=C1OC(O)CC1C(F)(F)F = O=C1CC(C(F)(F)F)C(=O)O1 + hydrogen, [H][H]	loss of hydrogen from the alcohol	48
O=C1OC(O)CC1C(F)(F)F + methane, C = CC1CC(O)OC1=O + fluoroform, FC(F)F	exchange of groups with methane	17
O=C1OC(O)CC1C(F)(F)F = O=C1OC=CC1C(F)(F)F + water, O	loss of water	78
CC(=O)Nc1cccc(OCBr)c1 + hydrogen chloride, Cl = CC(=O)Nc1cccc(OCCl)c1 + hydrogen bromide, Br	exchange of bromine for chlorine	7
CC(=O)Nc1cccc(OCBr)c1 + nitric acid, O[N+](=O)[O-] = CC(=O)Nc1cccc(OCBr)c1[N+](=O)[O-] + water, O	nitration of the aromatic ring with nitric acid	-99
CC(=O)Nc1cccc(OCBr)c1 + water, O = acetic acid, CC(=O)O + Nc1cccc(OCBr)c1	hydrolysis of the C(=O)-N bond	6
CC(=O)Nc1cccc(OCBr)c1 + chlorine, ClCl = CC(=O)Nc1cc(Cl)cc(OCBr)c1 + hydrogen chloride, Cl	chlorination of the aromatic ring	-121
CCCSCCl + hydrogen peroxide, OO = CCCS(=O)CCl + water, O	oxidation of the sulfur atom with hydrogen peroxide	-210
CCCSCCl + water, O = CCCSCO + hydrogen chloride, Cl	exchange of chlorine for hydroxyl	15
CCCSCCl + chlorine, ClCl = CCC(Cl)SCCl + hydrogen chloride, Cl	chlorination of a saturated carbon	-126
CCCSCCl + chlorine, ClCl = ClCCCSCCl + hydrogen chloride, Cl	chlorination of a saturated carbon	-118
COc1ccccc1C(C)(C)C + chlorine, ClCl = COc1cc(Cl)ccc1C(C)(C)C + hydrogen chloride, Cl	chlorination of the aromatic ring	-125
COc1ccccc1C(C)(C)C + chlorine, ClCl = CC(C)(C)c1ccccc1OCCl + hydrogen chloride, Cl	chlorination of a saturated carbon	-126
COc1ccccc1C(C)(C)C + chlorine, ClCl = COc1ccccc1C(C)(C)CCl + hydrogen chloride, Cl	chlorination of a saturated carbon	-123
COc1ccccc1C(C)(C)C + chlorine, ClCl = COc1cccc(Cl)c1C(C)(C)C + hydrogen chloride, Cl	chlorination of the aromatic ring	-83
CC1(C)OCCO1 + chlorine, ClCl = CC1(CCl)OCCO1 + hydrogen chloride, Cl	chlorination of a saturated carbon	-113
CC1(C)OCCO1 + chlorine, ClCl = CC1(C)OCC(Cl)O1 + hydrogen chloride, Cl	chlorination of a saturated carbon	-141
CCc1cc2cccc(C#N)c2[nH]1 + chlorine, ClCl = CCc1[nH]c2c(C#N)cccc2c1Cl + hydrogen chloride, Cl	chlorination of the aromatic ring	-116
CCc1cc2cccc(C#N)c2[nH]1 + chlorine, ClCl = CCc1cc2ccc(Cl)c(C#N)c2[nH]1 + hydrogen chloride, Cl	chlorination of the aromatic ring	-115
CCc1cc2cccc(C#N)c2[nH]1 + nitric acid, O[N+](=O)[O-] = CCc1cc2cc([N+](=O)[O-])cc(C#N)c2[nH]1 + water, O	nitration of the aromatic ring with nitric acid	-127
CCc1cc2cccc(C#N)c2[nH]1 + water, O = CCc1cc2cccc(C(N)=O)c2[nH]1	addition of water to the C≡N bond	-87
COC(=O)CC1(CO)CCCCS1 + water, O = methanol, CO + O=C(O)CC1(CO)CCCCS1	hydrolysis of the C(=O)-O bond	25
COC(=O)CC1(CO)CCCCS1 + methane, C = CC1(CO)CCCCS1 + methyl acetate, COC(C)=O	exchange of groups with methane	13
COC(=O)CC1(CO)CCCCS1 + methane, C = CCC1(CO)CCCCS1 + methyl formate, COC=O	exchange of groups with methane	48
COC(=O)CC1(CO)CCCCS1 = COC(=O)CC1(C=O)CCCCS1 + hydrogen, [H][H]	loss of hydrogen from the alcohol	76
COC(O)(CCCO)CC(=O)O + methane, C = CCCC(O)(CC(=O)O)OC + methanol, CO	exchange of groups with methane	32
COC(O)(CCCO)CC(=O)O = C=CCC(O)(CC(=O)O)OC + water, O	loss of water	36
COC(O)(CCCO)CC(=O)O + chlorine, ClCl = COC(O)(CCCO)C(Cl)C(=O)O + hydrogen chloride, Cl	chlorination of a saturated carbon	-100
COC(O)(CCCO)CC(=O)O + methylamine, CN = CNC(=O)CC(O)(CCCO)OC + water, O	condensation of the acid with methylamine	-39
O=C(Cc1ccccc1)Cc1ccco1 + methanol, CO = COC(O)(Cc1ccccc1)Cc1ccco1	addition of methanol to the carbonyl group	-43
O=C(Cc1ccccc1)Cc1ccco1 + chlorine, ClCl = O=C(Cc1ccccc1)Cc1occc1Cl + hydrogen chloride, Cl	chlorination of the aromatic ring	-113
O=C(Cc1ccccc1)Cc1ccco1 + nitric acid, O[N+](=O)[O-] = O=C(Cc1ccccc1)Cc1ccc([N+](=O)[O-])o1 + water, O	nitration of the aromatic ring with nitric acid	-113
O=C(Cc1ccccc1)Cc1ccco1 + methane, C = 2-(2-oxopropyl)furan, CC(=O)Cc1ccco1 + toluene, Cc1ccccc1	exchange of groups with methane	13
CC(=O)CC(=O)C(=O)Cc1ccc(C#N)cc1 + methylamine, CN = CN=C(Cc1ccc(C#N)cc1)C(=O)CC(C)=O + water, O	imine formation with methylamine	-11
CC(=O)CC(=O)C(=O)Cc1ccc(C#N)cc1 + nitric acid, O[N+](=O)[O-] = CC(=O)CC(=O)C(=O)Cc1ccc(C#N)c([N+](=O)[O-])c1 + water, O	nitration of the aromatic ring with nitric acid	-100
CC(=O)CC(=O)C(=O)Cc1ccc(C#N)cc1 + hydrogen cyanide, C#N = CC(=O)CC(O)(C#N)C(=O)Cc1ccc(C#N)cc1	addition of hydrogen cyanide to the carbonyl group	-57
CC(=O)CC(=O)C(=O)Cc1ccc(C#N)cc1 + methanol, CO = COC(O)(Cc1ccc(C#N)cc1)C(=O)CC(C)=O	addition of methanol to the carbonyl group	-51
OCc1ccc2ccc(O)nc2c1 + methane, C = methanol, CO + Cc1ccc2ccc(O)nc2c1	exchange of groups with methane	19
OCc1ccc2ccc(O)nc2c1 + nitric acid, O[N+](=O)[O-] = O=[N+]([O-])c1c(CO)ccc2ccc(O)nc12 + water, O	nitration of the aromatic ring with nitric acid	-109
OCc1ccc2ccc(O)nc2c1 = O=Cc1ccc2ccc(O)nc2c1 + hydrogen, [H][H]	loss of hydrogen from the alcohol	59
OCc1ccc2ccc(O)nc2c1 + nitric acid, O[N+](=O)[O-] = O=[N+]([O-])c1cc2ccc(CO)cc2nc1O + water, O	nitration of the aromatic ring with nitric acid	-109